**Bonds broken and formed (computed, isolated molecules, 298.15 K, bond dissociation enthalpies in kcal/mol, ±0.5 kcal/mol)**

CSC1CC(C2CC2)C(=O)O1 + Cl → CCl + O=C1OC(S)CC1C1CC1
Broken: C-S in CSC1CC(C2CC2)C(=O)O1 76.3, Cl-H in Cl 103.0
Formed: C-Cl in CCl 83.6, S-H in O=C1OC(S)CC1C1CC1 88.5
ΔH = 179.3 - 172.1 = 7.2 kcal/mol